Calculated conformers (isolated molecules, atoms numbered as in the SMILES, hydrogens last, ±0.4 kJ/mol)

C=C[C@@H](O/C=C\[SiH3])OC(F)(F)F:

conformer,shape,relative energy (kJ/mol)
1,C1-C2-C3-O4 17°; C2-C3-O4-C5 64°; C3-O4-C5-C6 -173°; C2-C3-O8-C9 158°; C3-O8-C9-F10 65°,0.0
2,C1-C2-C3-O4 126°; C2-C3-O4-C5 -170°; C3-O4-C5-C6 -179°; C2-C3-O8-C9 107°; C3-O8-C9-F10 -178°,0.8
3,C1-C2-C3-O4 6°; C2-C3-O4-C5 -166°; C3-O4-C5-C6 -173°; C2-C3-O8-C9 109°; C3-O8-C9-F10 -58°,0.8
4,C1-C2-C3-O4 -125°; C2-C3-O4-C5 -166°; C3-O4-C5-C6 -171°; C2-C3-O8-C9 112°; C3-O8-C9-F10 63°,1.7
5,C1-C2-C3-O4 114°; C2-C3-O4-C5 60°; C3-O4-C5-C6 -160°; C2-C3-O8-C9 148°; C3-O8-C9-F10 58°,3.9

NS(=O)(=O)[C@@H]1CCCCC[C@@H]1NC(=O)c1ccc2cn[nH]c2c1:

conformer,shape,relative energy (kJ/mol)
1,H24-N1-S2-O3 105°; N1-S2-C5-C6 66°; C10-C11-N12-C13 129°; C11-N12-C13-O14 4°; N12-C13-C15-C16 -22°; hydrogen bond N1-H···O14 2.04 Å,0.0
2,H24-N1-S2-O3 11°; N1-S2-C5-C6 -66°; C10-C11-N12-C13 156°; C11-N12-C13-O14 -6°; N12-C13-C15-C16 17°,4.5
3,H24-N1-S2-O3 -117°; N1-S2-C5-C6 -67°; C10-C11-N12-C13 153°; C11-N12-C13-O14 -11°; N12-C13-C15-C16 -28°; hydrogen bond N12-H···O3 2.29 Å,6.3
4,H24-N1-S2-O3 6°; N1-S2-C5-C6 -151°; C10-C11-N12-C13 155°; C11-N12-C13-O14 -7°; N12-C13-C15-C16 18°,7.5
5,H24-N1-S2-O3 11°; N1-S2-C5-C6 -65°; C10-C11-N12-C13 84°; C11-N12-C13-O14 9°; N12-C13-C15-C16 -156°; hydrogen bond N12-H···O4 2.05 Å,8.6

NCN(c1cnc(F)[nH]1)[C@@H](F)C/C=N\O:

conformer,shape,relative energy (kJ/mol)
1,H16-N1-C2-N3 -72°; N1-C2-N3-C4 -66°; C2-N3-C4-C5 -132°; C2-N3-C10-F11 -58°; N3-C10-C12-C13 59°; hydrogen bond N9-H···N1 2.23 Å,0.0
2,H16-N1-C2-N3 -73°; N1-C2-N3-C4 -74°; C2-N3-C4-C5 -120°; C2-N3-C10-F11 81°; N3-C10-C12-C13 58°,0.1
3,H16-N1-C2-N3 -76°; N1-C2-N3-C4 -74°; C2-N3-C4-C5 -117°; C2-N3-C10-F11 78°; N3-C10-C12-C13 178°,3.2
4,H16-N1-C2-N3 54°; N1-C2-N3-C4 67°; C2-N3-C4-C5 22°; C2-N3-C10-F11 140°; N3-C10-C12-C13 56°,8.0
5,H16-N1-C2-N3 58°; N1-C2-N3-C4 64°; C2-N3-C4-C5 31°; C2-N3-C10-F11 52°; N3-C10-C12-C13 -62°; hydrogen bond N9-H···O15 1.96 Å,12.4